Calculated bond strengths (isolated molecules, 298.15 K, some bonds left out, machine-learned potential, ±2 kJ/mol):

**C#CC1CCCC(CN)O1**

bond: radicals formed; bond dissociation enthalpy (kJ/mol)
C-C: [C]#C + NCC1CCC[CH]O1; 502
C-C: C#CC1CCC[CH]O1 + [CH2]N; 345
C-N: C#CC1CCCC([CH2])O1 + [NH2]; 365
C-H: [C]#CC1CCCC(CN)O1 + [H]; 555
C-H: C#C[C]1CCCC(CN)O1 + [H]; 359
C-H: C#CC1[CH]CCC(CN)O1 + [H]; 423
C-H: C#CC1C[CH]CC(CN)O1 + [H]; 414
C-H: C#CC1CC[CH]C(CN)O1 + [H]; 420
C-H: C#CC1CCC[C](CN)O1 + [H]; 402
C-H: C#CC1CCCC([CH]N)O1 + [H]; 385
N-H: C#CC1CCCC(C[NH])O1 + [H]; 420

**C#CC1CCCC(Cc2ccccc2)O1**

C-C: [C]#C + [CH]1CCCC(Cc2ccccc2)O1; 503
C-C: C#CC1CCC[CH]O1 + [CH2]c1ccccc1; 324
C-C: C#CC1CCCC([CH2])O1 + [c]1ccccc1; 437
C-H: [C]#CC1CCCC(Cc2ccccc2)O1 + [H]; 554
C-H: C#C[C]1CCCC(Cc2ccccc2)O1 + [H]; 360
C-H: C#CC1[CH]CCC(Cc2ccccc2)O1 + [H]; 422
C-H: C#CC1C[CH]CC(Cc2ccccc2)O1 + [H]; 416
C-H: C#CC1CC[CH]C(Cc2ccccc2)O1 + [H]; 421
C-H: C#CC1CCC[C](Cc2ccccc2)O1 + [H]; 401
C-H: C#CC1CCCC([CH]c2ccccc2)O1 + [H]; 376
C-H: C#CC1CCCC(Cc2[c]cccc2)O1 + [H]; 471
C-H: C#CC1CCCC(Cc2c[c]ccc2)O1 + [H]; 471
C-H: C#CC1CCCC(Cc2cc[c]cc2)O1 + [H]; 472

**C#CC1CCCC(Cl)O1**

C-C: [C]#C + ClC1CCC[CH]O1; 506
C-Cl: C#CC1CCC[CH]O1 + [Cl]; 356
C-H: [C]#CC1CCCC(Cl)O1 + [H]; 559
C-H: C#C[C]1CCCC(Cl)O1 + [H]; 363
C-H: C#CC1[CH]CCC(Cl)O1 + [H]; 424
C-H: C#CC1C[CH]CC(Cl)O1 + [H]; 418
C-H: C#CC1CCC[C](Cl)O1 + [H]; 407

**C#CC1CCCC(OC(C)=O)O1**

C-C: [C]#C + CC(=O)OC1CCC[CH]O1; 503
C-O: C#CC1CCC[CH]O1 + CC([O])=O; 378
C-O: C#CC1CCCC([O])O1 + C[C]=O; 404
C-C: C#CC1CCCC(O[C]=O)O1 + [CH3]; 386
C-H: [C]#CC1CCCC(OC(C)=O)O1 + [H]; 556
C-H: C#C[C]1CCCC(OC(C)=O)O1 + [H]; 358
C-H: C#CC1[CH]CCC(OC(C)=O)O1 + [H]; 423
C-H: C#CC1C[CH]CC(OC(C)=O)O1 + [H]; 414
C-H: C#CC1CC[CH]C(OC(C)=O)O1 + [H]; 418
C-H: C#CC1CCC[C](OC(C)=O)O1 + [H]; 409
C-H: C#CC1CCCC(OC([CH2])=O)O1 + [H]; 410

**C#CC1CCCC(S(C)(=O)=O)O1**

C-C: [C]#C + CS(=O)(=O)C1CCC[CH]O1; 506
C-S: C#CC1CCC[CH]O1 + C[S](=O)=O; 287
C-S: C#CC1CCCC([S](=O)=O)O1 + [CH3]; 296
C-H: [C]#CC1CCCC(S(C)(=O)=O)O1 + [H]; 557
C-H: C#C[C]1CCCC(S(C)(=O)=O)O1 + [H]; 362
C-H: C#CC1[CH]CCC(S(C)(=O)=O)O1 + [H]; 424
C-H: C#CC1C[CH]CC(S(C)(=O)=O)O1 + [H]; 417
C-H: C#CC1CCC[C](S(C)(=O)=O)O1 + [H]; 399
C-H: C#CC1CCCC(S([CH2])(=O)=O)O1 + [H]; 439

**C#CC1CCCC(SC)O1**

C-C: [C]#C + CSC1CCC[CH]O1; 503
C-S: C#CC1CCC[CH]O1 + C[S]; 300
C-S: C#CC1CCCC([S])O1 + [CH3]; 313
C-H: [C]#CC1CCCC(SC)O1 + [H]; 556
C-H: C#C[C]1CCCC(SC)O1 + [H]; 357
C-H: C#CC1[CH]CCC(SC)O1 + [H]; 421
C-H: C#CC1C[CH]CC(SC)O1 + [H]; 416
C-H: C#CC1CC[CH]C(SC)O1 + [H]; 422
C-H: C#CC1CCC[C](SC)O1 + [H]; 385
C-H: C#CC1CCCC(S[CH2])O1 + [H]; 397

**C=CC1CCCC(C(=O)O)O1**

C-C: [CH]=C + O=C(O)C1CCC[CH]O1; 414
C-C: C=CC1CCC[CH]O1 + O=[C]O; 371
C-O: C=CC1CCCC([C]=O)O1 + [OH]; 460
C-H: [CH]=CC1CCCC(C(=O)O)O1 + [H]; 468
C-H: C=[C]C1CCCC(C(=O)O)O1 + [H]; 460
C-H: C=C[C]1CCCC(C(=O)O)O1 + [H]; 346
C-H: C=CC1[CH]CCC(C(=O)O)O1 + [H]; 422
C-H: C=CC1C[CH]CC(C(=O)O)O1 + [H]; 416
C-H: C=CC1CC[CH]C(C(=O)O)O1 + [H]; 422

**C=CC1CCCC(C(=O)OC)O1**

C-C: [CH]=C + COC(=O)C1CCC[CH]O1; 412
C-C: C=CC1CCC[CH]O1 + CO[C]=O; 367
C-O: C=CC1CCCC([C]=O)O1 + C[O]; 414
C-H: [CH]=CC1CCCC(C(=O)OC)O1 + [H]; 467
C-H: C=[C]C1CCCC(C(=O)OC)O1 + [H]; 459
C-H: C=C[C]1CCCC(C(=O)OC)O1 + [H]; 344
C-H: C=CC1[CH]CCC(C(=O)OC)O1 + [H]; 423
C-H: C=CC1C[CH]CC(C(=O)OC)O1 + [H]; 416
C-H: C=CC1CC[CH]C(C(=O)OC)O1 + [H]; 418
C-H: [CH2]OC(=O)C1CCCC(C=C)O1 + [H]; 415